# Calculated conformers of CCN1CCC(Cl)CC1 (gas phase, atoms numbered as in the SMILES, hydrogens last, machine-learned potential, ±0.1 kcal/mol)

conformer	shape	ΔE (kcal/mol)
1	C1-C2-N3-C4 170°; C2 on N3 equatorial; Cl7 on C6 equatorial	0.00
2	C1-C2-N3-C4 -170°; C2 on N3 equatorial; Cl7 on C6 axial	0.27
3	C1-C2-N3-C4 -64°; C2 on N3 equatorial; Cl7 on C6 equatorial	1.07
4	C1-C2-N3-C4 -63°; C2 on N3 equatorial; Cl7 on C6 axial	1.24
5	C1-C2-N3-C4 173°	6.20